**Calculated bond dissociation enthalpy by substituent (isolated molecules, 298.15 K, machine-learned potential, ±0.5 kcal/mol)**

| substituent | molecule | product | bond dissociation enthalpy (kcal/mol) |
| --- | --- | --- | --- |
| methyl | CCC(=O)NCC#N | CC[C]=O + N#CC[NH] | 96.2 |
| hydroxy | N#CCNC(=O)CO | N#CC[NH] + O=[C]CO | 98.3 |
| methylthio | CSCC(=O)NCC#N | CSC[C]=O + N#CC[NH] | 98.8 |
| ethynyl | C#CCC(=O)NCC#N | C#CC[C]=O + N#CC[NH] | 99.4 |
| ethyl | CCCC(=O)NCC#N | CCC[C]=O + N#CC[NH] | 96.6 |
| acetoxy | CC(=O)OCC(=O)NCC#N | CC(=O)OC[C]=O + N#CC[NH] | 97.8 |
| isopropyl | CC(C)CC(=O)NCC#N | CC(C)C[C]=O + N#CC[NH] | 96.8 |
| mercapto | N#CCNC(=O)CS | N#CC[NH] + O=[C]CS | 97.8 |
| nitro | N#CCNC(=O)C[N+](=O)[O-] | N#CC[NH] + O=[C]C[N+](=O)[O-] | 98.9 |
| amino | N#CCNC(=O)CN | N#CC[NH] + NC[C]=O | 98.1 |
| cyclopropyl | N#CCNC(=O)CC1CC1 | N#CC[NH] + O=[C]CC1CC1 | 97.4 |
| chloro | N#CCNC(=O)CCl | N#CC[NH] + O=[C]CCl | 98.0 |
| phenyl | N#CCNC(=O)Cc1ccccc1 | N#CC[NH] + O=[C]Cc1ccccc1 | 98.3 |
| benzyl | N#CCNC(=O)CCc1ccccc1 | N#CC[NH] + O=[C]CCc1ccccc1 | 98.5 |
| bromo | N#CCNC(=O)CBr | N#CC[NH] + O=[C]CBr | 96.8 |
| trifluoromethyl | N#CCNC(=O)CC(F)(F)F | N#CC[NH] + O=[C]CC(F)(F)F | 97.4 |
| methylsulfonyl | CS(=O)(=O)CC(=O)NCC#N | CS(=O)(=O)C[C]=O + N#CC[NH] | 101.9 |
| trimethylsilyl | C[Si](C)(C)CC(=O)NCC#N | C[Si](C)(C)C[C]=O + N#CC[NH] | 96.7 |
| tert-butyl | CC(C)(C)CC(=O)NCC#N | CC(C)(C)C[C]=O + N#CC[NH] | 96.4 |
| fluoro | N#CCNC(=O)CF | N#CC[NH] + O=[C]CF | 99.5 |

| substituent | molecule | product | bond dissociation enthalpy (kcal/mol) |
| --- | --- | --- | --- |
| hydroxymethyl | C=CN1CCOC(CO)C1 | C=CN1C[CH]OC(CO)C1 + [H] | 98.9 |
| methoxy | C=CN1CCOC(OC)C1 | C=CN1C[CH]OC(OC)C1 + [H] | 97.5 |
| mercapto | C=CN1CCOC(S)C1 | C=CN1C[CH]OC(S)C1 + [H] | 98.4 |
| methoxycarbonyl | C=CN1CCOC(C(=O)OC)C1 | C=CN1C[CH]OC(C(=O)OC)C1 + [H] | 97.9 |
| hydroxy | C=CN1CCOC(O)C1 | C=CN1C[CH]OC(O)C1 + [H] | 97.3 |
| ethyl | C=CN1CCOC(CC)C1 | C=CN1C[CH]OC(CC)C1 + [H] | 97.1 |
| ethynyl | C#CC1CN(C=C)CCO1 | C#CC1CN(C=C)C[CH]O1 + [H] | 97.4 |
| methyl | C=CN1CCOC(C)C1 | C=CN1C[CH]OC(C)C1 + [H] | 97.4 |
| methylsulfonyl | C=CN1CCOC(S(C)(=O)=O)C1 | C=CN1C[CH]OC(S(C)(=O)=O)C1 + [H] | 97.9 |
| phenyl | C=CN1CCOC(c2ccccc2)C1 | C=CN1C[CH]OC(c2ccccc2)C1 + [H] | 97.2 |
| tert-butyl | C=CN1CCOC(C(C)(C)C)C1 | C=CN1C[CH]OC(C(C)(C)C)C1 + [H] | 97.4 |
| bromo | C=CN1CCOC(Br)C1 | C=CN1C[CH]OC(Br)C1 + [H] | 99.2 |
| carboxy | C=CN1CCOC(C(=O)O)C1 | C=CN1C[CH]OC(C(=O)O)C1 + [H] | 98.4 |
| cyclopropyl | C=CN1CCOC(C2CC2)C1 | C=CN1C[CH]OC(C2CC2)C1 + [H] | 96.9 |
| trifluoromethyl | C=CN1CCOC(C(F)(F)F)C1 | C=CN1C[CH]OC(C(F)(F)F)C1 + [H] | 97.8 |
| isopropyl | C=CN1CCOC(C(C)C)C1 | C=CN1C[CH]OC(C(C)C)C1 + [H] | 97.1 |
| acetoxy | C=CN1CCOC(OC(C)=O)C1 | C=CN1C[CH]OC(OC(C)=O)C1 + [H] | 98.3 |
| carbamoyl | C=CN1CCOC(C(N)=O)C1 | C=CN1C[CH]OC(C(N)=O)C1 + [H] | 97.8 |
| acetamido | C=CN1CCOC(NC(C)=O)C1 | C=CN1C[CH]OC(NC(C)=O)C1 + [H] | 96.2 |
| dimethylamino | C=CN1CCOC(N(C)C)C1 | C=CN1C[CH]OC(N(C)C)C1 + [H] | 96.7 |